Calculated tautomers (gas phase, 298.15 K, machine-learned potential, ±1.5 kJ/mol):

tautomer A	tautomer B	ΔH (A to B) (kJ/mol)	ΔG (A to B) (kJ/mol)
C#CCC(=S)OC	C#CC=C(S)OC	30.2	30.5
NC(=O)c1ncns1	N=C(O)c1ncns1	51.9	53.9
CSC1COC(=O)C1	CSC1C=C(O)OC1	89.5	87.6
CCC(=O)S(C)=O	CC=C(O)S(C)=O	28.8	31.1
ON=Cc1ccsc1	O=NCc1ccsc1	78.1	75.5
C#Cn1nnc(S)n1	C#Cn1nnc(=S)[nH]1	90.1	89.0